Geometry of C[Si](C)(C)[C@@H](c1cn[nH]n1)[C@@H](B(O)O)c1cncnn1, C10H17BN6O2Si, calculated (isolated molecules, Å, at the energy minimum):

Rotational constants (GHz): 0.397, 0.302, 0.205

37
C[Si](C)(C)[C@@H](c1cn[nH]n1)[C@@H](B(O)O)c1cncnn1
H 1.0844 4.0620 0.2385
C -1.5256 2.5943 1.3478
H -1.1815 2.3362 2.3506
H 0.6199 0.1223 1.2627
C 1.2904 2.9912 0.2914
H -3.2869 -1.8473 2.5450
H -1.6586 3.6767 1.3064
N -1.5836 -0.9264 1.9050
Si -0.2988 2.0395 0.0549
H -0.2962 1.9495 -2.4205
C 0.0070 0.1792 0.3570
O 2.1190 0.8603 -2.3107
N 0.2969 -4.2971 -0.1745
H 0.1014 -0.6367 -1.6494
H 2.9890 1.2296 -2.4831
H -2.5013 2.1294 1.2021
C -2.3892 -0.7761 -0.1531
N 2.1077 -3.4365 1.1143
H 3.1494 -0.7281 0.2155
B 2.1266 0.0799 -1.1917
N -2.8016 -1.4317 1.7710
H -0.6482 -2.9486 -1.4128
N -3.3365 -1.3774 0.5666
C 0.1378 -3.0899 -0.6813
C 0.7509 -0.6086 -0.7707
C -0.9905 2.3030 -1.6580
C -1.2896 -0.4896 0.6772
H 1.4530 -5.3685 1.1726
H -1.1679 3.3657 -1.8326
O 3.2715 -0.0696 -0.4875
H -2.5379 -0.5817 -1.2007
N 1.9276 -2.2231 0.5948
H 2.0392 2.7608 -0.4640
H -1.9444 1.7892 -1.7873
C 0.9544 -2.0178 -0.2889
H 1.7235 2.7867 1.2716
C 1.2883 -4.4009 0.7216